Conformers of C=C[C@H](F)C[C@H](C=C)c1ccco1 (calculated, isolated molecules, atoms numbered as in the SMILES, hydrogens last, from a machine-learned potential, ±0.4 kJ/mol)

conformer: shape, ΔE (kJ/mol)
1: C1-C2-C3-F4 3°; C2-C3-C5-C6 -177°; C3-C5-C6-C7 -178°; C5-C6-C7-C8 113°; C5-C6-C9-C10 -122°, 0.0
2: C1-C2-C3-F4 -123°; C2-C3-C5-C6 -67°; C3-C5-C6-C7 -64°; C5-C6-C7-C8 118°; C5-C6-C9-C10 -122°, 3.6
3: C1-C2-C3-F4 134°; C2-C3-C5-C6 178°; C3-C5-C6-C7 -177°; C5-C6-C7-C8 -2°; C5-C6-C9-C10 -120°, 5.9
4: C1-C2-C3-F4 7°; C2-C3-C5-C6 -81°; C3-C5-C6-C7 -174°; C5-C6-C7-C8 114°; C5-C6-C9-C10 -123°, 8.0
5: C1-C2-C3-F4 -126°; C2-C3-C5-C6 -66°; C3-C5-C6-C7 -69°; C5-C6-C7-C8 -13°; C5-C6-C9-C10 -120°, 8.8